Computed tautomers (gas phase, 298.15 K, ±3 kJ/mol)

| tautomer A | tautomer B | ΔH (A to B) (kJ/mol) | ΔG (A to B) (kJ/mol) | B at equilibrium (%) |
| --- | --- | --- | --- | --- |
| OC1=C(C(F)(F)F)CC(c2ccccc2)O1 | O=C1OC(c2ccccc2)CC1C(F)(F)F | -83.8 | -82.4 | >99 |
| OCC1=C(O)OC(c2ccccc2)C1 | O=C1OC(c2ccccc2)CC1CO | -105.1 | -101.1 | >99 |
| OC1=C(Cl)CC(c2ccccc2)O1 | O=C1OC(c2ccccc2)CC1Cl | -97.9 | -96.8 | >99 |